Calculated geometry (gas phase, Å, at the energy minimum)

38
C9H20N4O4S
C 1.657 2.015 -0.411
H -2.907 -3.355 0.378
C -0.287 -0.230 -0.525
O -1.273 1.528 -1.688
H -1.985 3.441 -1.270
N 3.721 -0.924 1.934
N -0.942 -2.618 -0.803
H 2.239 -0.728 -0.760
C 2.477 1.032 0.420
H -1.653 1.235 0.308
H -0.133 3.194 -0.144
C -2.316 2.484 -1.681
O -1.944 -1.202 1.819
H 0.311 -0.498 1.431
H -0.085 -2.660 -0.261
C -0.806 1.204 -0.382
H -1.977 -0.992 -1.644
O -3.583 -0.111 0.301
H -2.613 2.634 -2.715
H 4.950 -1.531 3.195
O 4.306 -1.981 2.645
N -3.522 -2.557 0.477
H -0.742 -2.884 -1.756
S -2.664 -1.172 0.583
N 0.625 -0.711 0.493
H 2.166 2.979 -0.386
H 0.257 2.166 1.209
H 3.531 1.095 0.145
H -4.202 -2.506 -0.268
C -1.426 -1.255 -0.742
H 1.634 1.714 -1.463
H -3.167 2.119 -1.102
H 2.577 -2.418 1.116
H 0.265 -0.247 -1.469
H 2.419 1.318 1.473
C 0.236 2.201 0.116
C 2.817 -1.358 1.153
C 2.040 -0.421 0.274
SMILES: CO[C@@H]1CCC[C@@H](/C=N/O)N[C@H]1[C@@H](N)S(N)(=O)=O